Deprotonation enthalpies, computed (gas phase, 298.15 K, from a machine-learned potential, ±0.02 eV)

CC(=O)CCC(=N)OCOC(F)(F)F:

| ion formed | atom | deprotonation enthalpy (eV) |
| --- | --- | --- |
| CC(=O)[CH-]CC(=N)OCOC(F)(F)F | C | 15.287 |
| [CH2-]C(=O)CCC(=N)OCOC(F)(F)F | C | 15.374 |

CC(=O)CCC(=N)OCc1cccs1:

| ion formed | atom | deprotonation enthalpy (eV) |
| --- | --- | --- |
| CC(=O)[CH-]CC(=N)OCc1cccs1 | C | 15.398 |
| [CH2-]C(=O)CCC(=N)OCc1cccs1 | C | 15.479 |

CC(=O)CCOC(=N)CC(=O)O:

| ion formed | atom | deprotonation enthalpy (eV) |
| --- | --- | --- |
| CC(=O)CCOC(=N)CC(=O)[O-] | O | 14.342 |
| CC(=O)CCOC(=N)[CH-]C(=O)O | C | 14.765 |
| CC(=O)[CH-]COC(=N)CC(=O)O | C | 14.922 |
| [CH2-]C(=O)CCOC(=N)CC(=O)O | C | 15.241 |

CC(=O)COC(=N)CCN:

| ion formed | atom | deprotonation enthalpy (eV) |
| --- | --- | --- |
| CC(=O)[CH-]OC(=N)CCN | C | 15.392 |
| [CH2-]C(=O)COC(=N)CCN | C | 15.632 |
| CC(=O)COC(=N)CC[NH-] | N | 16.711 |

CC(=O)NCC(=N)OCC1CO1:

| ion formed | atom | deprotonation enthalpy (eV) |
| --- | --- | --- |
| CC(=O)[N-]CC(=N)OCC1CO1 | N | 15.091 |
| [CH2-]C(=O)NCC(=N)OCC1CO1 | C | 15.959 |

CC(=O)NCC(=N)OCP(C)C:

| ion formed | atom | deprotonation enthalpy (eV) |
| --- | --- | --- |
| CC(=O)[N-]CC(=N)OCP(C)C | N | 15.076 |
| [CH2-]C(=O)NCC(=N)OCP(C)C | C | 15.963 |

CC(=O)NCOC(=N)CCc1ccccc1:

| ion formed | atom | deprotonation enthalpy (eV) |
| --- | --- | --- |
| CC(=O)[N-]COC(=N)CCc1ccccc1 | N | 15.370 |
| [CH2-]C(=O)NCOC(=N)CCc1ccccc1 | C | 16.032 |

CC(=O)OCOC(=N)Cc1ccccc1:

| ion formed | atom | deprotonation enthalpy (eV) |
| --- | --- | --- |
| [CH2-]C(=O)OCOC(=N)Cc1ccccc1 | C | 15.778 |